## Conformers (calculated, gas phase, atoms numbered as in the SMILES, hydrogens last, machine-learned potential, ±0.4 kJ/mol)

### CC(C)[C@@H]1CCC[C@@H](N)[C@H](CO)C1

conformer,shape,ΔE (kJ/mol)
1,C1-C2-C4-C5 -160°; C7-C8-N9-H29 -57°; C8-C10-C11-O12 61°; C10-C11-O12-H34 -31°; hydrogen bond O12-H···N9 1.92 Å,0.0
2,C1-C2-C4-C5 -71°; C7-C8-N9-H29 -33°; C8-C10-C11-O12 73°; C10-C11-O12-H34 -52°; hydrogen bond O12-H···N9 1.97 Å,9.0
3,C1-C2-C4-C5 64°; C7-C8-N9-H29 -57°; C8-C10-C11-O12 -55°; C10-C11-O12-H34 69°; hydrogen bond O12-H···N9 2.10 Å,9.4
4,C1-C2-C4-C5 70°; C7-C8-N9-H29 -47°; C8-C10-C11-O12 -45°; C10-C11-O12-H34 74°,12.7
5,C1-C2-C4-C5 -46°; C7-C8-N9-H29 -62°; C8-C10-C11-O12 -68°; C10-C11-O12-H34 -69°,16.9

### CC(C)(C)[C@@H]1c2ccc(N)cc2[C@@H](C(F)F)S[C@@H]1C(F)F

conformer,shape,ΔE (kJ/mol)
1,C1-C2-C5-C6 160°; C8-C9-N10-H34 155°; C12-C13-C14-F15 52°; S17-C18-C19-F20 74°,0.0
2,C1-C2-C5-C6 -169°; C8-C9-N10-H34 156°; C12-C13-C14-F15 -174°; S17-C18-C19-F20 67°,2.0
3,C1-C2-C5-C6 -83°; C8-C9-N10-H34 156°; C12-C13-C14-F15 -167°; S17-C18-C19-F20 75°,3.4
4,C1-C2-C5-C6 -169°; C8-C9-N10-H34 -157°; C12-C13-C14-F15 -58°; S17-C18-C19-F20 78°,5.8